# Calculated reaction energies (gas phase, 298.15 K, ±0.9 kcal/mol)

reaction: type; heat of reaction (kcal/mol); ΔG (kcal/mol)
CSc1ccc2cccc(C(C)(C)C)c2c1 + ClCl (chlorine) → CSc1cc2c(C(C)(C)C)cccc2cc1Cl + Cl (hydrogen chloride): chlorination of the aromatic ring; -27.4; -27.0
CSc1ccc2cccc(C(C)=O)c2c1 + O (water) → CSc1ccc2cccc(C(C)(O)O)c2c1: hydration of the carbonyl group; -3.2; 8.7